Calculated positions (Å), relaxed molecules. Atoms in the order of the SMILES, hydrogens last

atom	x (Å)	y (Å)	z (Å)
C1	-1.836	2.688	0.128
O2	-1.137	1.767	0.937
C3	-0.483	0.795	0.170
C4	0.180	-0.189	1.096
N5	0.077	-0.188	2.359
C6	1.080	-1.210	0.461
O7	0.464	-1.645	-0.765
C8	1.262	-2.342	-1.580
F9	0.554	-2.735	-2.622
F10	2.295	-1.617	-2.025
F11	1.782	-3.421	-0.988
H12	-1.154	3.225	-0.536
H13	-2.321	3.396	0.793
H14	-2.594	2.183	-0.477
H15	0.275	1.247	-0.483
H16	-1.188	0.263	-0.480
H17	-0.512	0.593	2.645
H18	2.047	-0.757	0.234
H19	1.214	-2.050	1.137

SMILES: COCC(=N)COC(F)(F)F


atom	x (Å)	y (Å)	z (Å)
C1	1.521	3.049	-0.135
C2	0.834	3.264	-1.253
C3	-0.250	2.354	-1.753
O4	-0.367	1.244	-0.911
C5	-1.520	0.525	-1.059
C6	-1.773	-0.600	-0.384
C7	-0.934	-1.312	0.577
C8	-1.505	-2.354	1.317
C9	-0.775	-3.073	2.250
C10	0.569	-2.773	2.475
N11	1.329	-3.530	3.372
C12	1.154	-1.746	1.734
C13	0.419	-1.028	0.803
C14	0.054	1.917	-3.184
O15	0.267	0.796	-3.542
O16	0.038	2.982	-4.012
H17	1.325	2.189	0.488
H18	2.288	3.743	0.175
H19	1.029	4.128	-1.874
H20	-1.194	2.913	-1.790
H21	-2.243	0.937	-1.753
H22	-2.746	-1.032	-0.579
H23	-2.546	-2.604	1.156
H24	-1.245	-3.876	2.804
H25	0.790	-3.955	4.109
H26	2.130	-3.046	3.742
H27	2.202	-1.514	1.882
H28	0.902	-0.247	0.236
H29	0.246	2.648	-4.894

SMILES: C=C[C@H](O/C=C\c1ccc(N)cc1)C(=O)O